Computed reaction thermochemistry (gas phase, 298.15 K, ±4 kJ/mol):

reaction: type | ΔH (kJ/mol) | ΔG (kJ/mol)
CC#CC=NOC(=O)Cc1ccc(Cl)cc1 + chlorine, ClCl → CC#CC=NOC(=O)Cc1ccc(Cl)c(Cl)c1 + hydrogen chloride, Cl: chlorination of the aromatic ring | -110.6 | -108.6
CC#CC=NOC(=O)Cc1ccc(Cl)cc1 + nitric acid, O[N+](=O)[O-] → CC#CC=NOC(=O)Cc1ccc(Cl)c([N+](=O)[O-])c1 + water, O: nitration of the aromatic ring with nitric acid | -99.8 | -92.5
CC#CC=NOC(=O)Cc1ccc(Cl)cc1 + chlorine, ClCl → CC#CC=NOC(=O)C(Cl)c1ccc(Cl)cc1 + hydrogen chloride, Cl: chlorination of a saturated carbon | -98.3 | -97.2
CC#CC=NOC(=O)Cc1ccc(Cl)cc1 + chlorine, ClCl → O=C(Cc1ccc(Cl)cc1)ON=CC#CCCl + hydrogen chloride, Cl: chlorination of a saturated carbon | -89.5 | -86.1
CC(=O)C=NOC(=O)CB(O)O + chlorine, ClCl → O=C(C=NOC(=O)CB(O)O)CCl + hydrogen chloride, Cl: chlorination of a saturated carbon | -91.9 | -86.9
CC(=O)C=NOC(=O)CB(O)O + methane, C → C=NOC(=O)CB(O)O + acetone, CC(C)=O: exchange of groups with methane | 20.2 | 9.6
CC(=O)C=NOC(=O)CB(O)O + hydroxylamine, NO → CC(C=NOC(=O)CB(O)O)=NO + water, O: oxime formation | -60.2 | -52.3
CC(=O)C=NOC(=O)CB(O)O + hydrogen cyanide, C#N → CC(O)(C#N)C=NOC(=O)CB(O)O: addition of hydrogen cyanide to the carbonyl group | -29.2 | 19.5